# Conformers, computed (gas phase, atoms numbered as in the SMILES, hydrogens last, ±0.1 kcal/mol)

## C=C[C@@H](OC/C=C\CC(C)=O)[S@](C)=O

conformer	shape	energy above the lowest (kcal/mol)
1	C1-C2-C3-O4 154°; C2-C3-O4-C5 -158°; C3-O4-C5-C6 60°; O4-C5-C6-C7 -110°; C6-C7-C8-C9 103°	0.00
2	C1-C2-C3-O4 159°; C2-C3-O4-C5 -154°; C3-O4-C5-C6 -159°; O4-C5-C6-C7 106°; C6-C7-C8-C9 -105°	2.13
3	C1-C2-C3-O4 158°; C2-C3-O4-C5 -150°; C3-O4-C5-C6 -169°; O4-C5-C6-C7 105°; C6-C7-C8-C9 72°	3.74
4	C1-C2-C3-O4 139°; C2-C3-O4-C5 -171°; C3-O4-C5-C6 46°; O4-C5-C6-C7 59°; C6-C7-C8-C9 -104°	4.71
5	C1-C2-C3-O4 152°; C2-C3-O4-C5 -168°; C3-O4-C5-C6 -118°; O4-C5-C6-C7 -59°; C6-C7-C8-C9 92°	5.35

## C=C[C@@H](OC/C=C\CC(C)=O)SC

conformer	shape	energy above the lowest (kcal/mol)
1	C1-C2-C3-O4 -9°; C2-C3-O4-C5 -176°; C3-O4-C5-C6 58°; O4-C5-C6-C7 75°; C6-C7-C8-C9 -118°	0.00
2	C1-C2-C3-O4 -5°; C2-C3-O4-C5 -161°; C3-O4-C5-C6 -171°; O4-C5-C6-C7 81°; C6-C7-C8-C9 128°	0.30
3	C1-C2-C3-O4 131°; C2-C3-O4-C5 -74°; C3-O4-C5-C6 -68°; O4-C5-C6-C7 -26°; C6-C7-C8-C9 112°	0.31
4	C1-C2-C3-O4 -13°; C2-C3-O4-C5 -80°; C3-O4-C5-C6 -174°; O4-C5-C6-C7 -10°; C6-C7-C8-C9 -64°	1.19
5	C1-C2-C3-O4 137°; C2-C3-O4-C5 -164°; C3-O4-C5-C6 -177°; O4-C5-C6-C7 6°; C6-C7-C8-C9 63°	1.35

## C=C[C@@H](OC/C=C\CC(C)=O)c1ccc(C)cc1

conformer	shape	energy above the lowest (kcal/mol)
1	C1-C2-C3-O4 -12°; C2-C3-O4-C5 -79°; C3-O4-C5-C6 -71°; O4-C5-C6-C7 -24°; C6-C7-C8-C9 116°	0.00
2	C1-C2-C3-O4 2°; C2-C3-O4-C5 -166°; C3-O4-C5-C6 -169°; O4-C5-C6-C7 78°; C6-C7-C8-C9 -107°	0.11
3	C1-C2-C3-O4 -2°; C2-C3-O4-C5 -179°; C3-O4-C5-C6 61°; O4-C5-C6-C7 -131°; C6-C7-C8-C9 -71°	0.61
4	C1-C2-C3-O4 -132°; C2-C3-O4-C5 -165°; C3-O4-C5-C6 79°; O4-C5-C6-C7 -115°; C6-C7-C8-C9 128°	0.88
5	C1-C2-C3-O4 120°; C2-C3-O4-C5 -75°; C3-O4-C5-C6 -73°; O4-C5-C6-C7 -20°; C6-C7-C8-C9 -155°	1.62

## C=C[C@@H](OC/C=C/CC)[C@@H]1CO1

conformer	shape	energy above the lowest (kcal/mol)
1	C1-C2-C3-O4 -6°; C2-C3-O4-C5 -86°; C3-O4-C5-C6 -74°; O4-C5-C6-C7 119°; C6-C7-C8-C9 119°	0.00
2	C1-C2-C3-O4 3°; C2-C3-O4-C5 -144°; C3-O4-C5-C6 72°; O4-C5-C6-C7 -122°; C6-C7-C8-C9 119°	0.14
3	C1-C2-C3-O4 122°; C2-C3-O4-C5 -82°; C3-O4-C5-C6 -81°; O4-C5-C6-C7 -7°; C6-C7-C8-C9 1°	0.15
4	C1-C2-C3-O4 1°; C2-C3-O4-C5 -146°; C3-O4-C5-C6 180°; O4-C5-C6-C7 123°; C6-C7-C8-C9 1°	0.72
5	C1-C2-C3-O4 -6°; C2-C3-O4-C5 -85°; C3-O4-C5-C6 -84°; O4-C5-C6-C7 -10°; C6-C7-C8-C9 0°	0.86

## C=C[C@@H](OC/C=C\CC)[C@@H]1CO1

conformer	shape	energy above the lowest (kcal/mol)
1	C1-C2-C3-O4 -7°; C2-C3-O4-C5 -83°; C3-O4-C5-C6 -74°; O4-C5-C6-C7 113°; C6-C7-C8-C9 111°	0.00
2	C1-C2-C3-O4 3°; C2-C3-O4-C5 -156°; C3-O4-C5-C6 73°; O4-C5-C6-C7 -124°; C6-C7-C8-C9 120°	0.09
3	C1-C2-C3-O4 135°; C2-C3-O4-C5 -150°; C3-O4-C5-C6 -174°; O4-C5-C6-C7 111°; C6-C7-C8-C9 101°	0.65
4	C1-C2-C3-O4 135°; C2-C3-O4-C5 -148°; C3-O4-C5-C6 -177°; O4-C5-C6-C7 96°; C6-C7-C8-C9 117°	0.65

## C=C[C@@H](OC/C=C\CC)[C@H]1CO1

conformer	shape	energy above the lowest (kcal/mol)
1	C1-C2-C3-O4 124°; C2-C3-O4-C5 -74°; C3-O4-C5-C6 -76°; O4-C5-C6-C7 117°; C6-C7-C8-C9 -126°	0.00
2	C1-C2-C3-O4 -7°; C2-C3-O4-C5 -82°; C3-O4-C5-C6 -72°; O4-C5-C6-C7 114°; C6-C7-C8-C9 114°	0.20
3	C1-C2-C3-O4 -2°; C2-C3-O4-C5 -166°; C3-O4-C5-C6 -179°; O4-C5-C6-C7 130°; C6-C7-C8-C9 112°	0.25
4	C1-C2-C3-O4 130°; C2-C3-O4-C5 -170°; C3-O4-C5-C6 174°; O4-C5-C6-C7 131°; C6-C7-C8-C9 112°	0.81
5	C1-C2-C3-O4 -8°; C2-C3-O4-C5 -84°; C3-O4-C5-C6 170°; O4-C5-C6-C7 123°; C6-C7-C8-C9 -125°	1.24